Conformers (computed, gas phase, atoms numbered as in the SMILES, hydrogens last, from a machine-learned potential, ±0.004 eV)

**CO[C@@](O)(CCO)C[Si](C)(C)C**

conformer,shape,ΔE (eV)
1,C1-O2-C3-O4 -63°; O2-C3-O4-H16 -67°; O2-C3-C5-C6 178°; C3-C5-C6-O7 71°; C5-C6-O7-H21 -42°; hydrogen bond O7-H···O4 1.97 Å,0.000
2,C1-O2-C3-O4 62°; O2-C3-O4-H16 61°; O2-C3-C5-C6 -50°; C3-C5-C6-O7 76°; C5-C6-O7-H21 -48°; hydrogen bond O7-H···O2 1.95 Å,0.002
3,C1-O2-C3-O4 -61°; O2-C3-O4-H16 -66°; O2-C3-C5-C6 -176°; C3-C5-C6-O7 72°; C5-C6-O7-H21 -47°; hydrogen bond O7-H···O4 1.97 Å,0.010
4,C1-O2-C3-O4 58°; O2-C3-O4-H16 -99°; O2-C3-C5-C6 -61°; C3-C5-C6-O7 76°; C5-C6-O7-H21 -49°; hydrogen bond O7-H···O2 2.00 Å,0.076
5,C1-O2-C3-O4 -60°; O2-C3-O4-H16 -68°; O2-C3-C5-C6 176°; C3-C5-C6-O7 -78°; C5-C6-O7-H21 -178°,0.091

**CO[C@@](O)(CCO)Cc1ccncc1**

conformer,shape,ΔE (eV)
1,C1-O2-C3-O4 51°; O2-C3-O4-H18 80°; O2-C3-C5-C6 -56°; C3-C5-C6-O7 -64°; C5-C6-O7-H23 171°; hydrogen bond O4-H···O7 1.88 Å,0.000
2,C1-O2-C3-O4 -53°; O2-C3-O4-H18 -66°; O2-C3-C5-C6 60°; C3-C5-C6-O7 -63°; C5-C6-O7-H23 49°; hydrogen bond O7-H···O2 2.04 Å,0.034
3,C1-O2-C3-O4 61°; O2-C3-O4-H18 69°; O2-C3-C5-C6 58°; C3-C5-C6-O7 -73°; C5-C6-O7-H23 44°; hydrogen bond O7-H···O2 1.97 Å,0.049
4,C1-O2-C3-O4 -60°; O2-C3-O4-H18 -64°; O2-C3-C5-C6 56°; C3-C5-C6-O7 -171°; C5-C6-O7-H23 -62°,0.124

**COC(O)(CCO)OC**

conformer,shape,ΔE (eV)
1,C1-O2-C3-O4 48°; O2-C3-O4-H13 -160°; O2-C3-C5-C6 -173°; C3-C5-C6-O7 -64°; C5-C6-O7-H18 170°; hydrogen bond O4-H···O7 1.89 Å,0.000
2,C1-O2-C3-O4 -179°; O2-C3-O4-H13 5°; O2-C3-C5-C6 166°; C3-C5-C6-O7 -75°; C5-C6-O7-H18 52°; hydrogen bond O7-H···O4 2.03 Å,0.016
3,C1-O2-C3-O4 -52°; O2-C3-O4-H13 -84°; O2-C3-C5-C6 57°; C3-C5-C6-O7 63°; C5-C6-O7-H18 -169°; hydrogen bond O4-H···O7 1.88 Å,0.036
4,C1-O2-C3-O4 -176°; O2-C3-O4-H13 46°; O2-C3-C5-C6 53°; C3-C5-C6-O7 73°; C5-C6-O7-H18 -50°; hydrogen bond O7-H···O4 2.04 Å,0.061
5,C1-O2-C3-O4 65°; O2-C3-O4-H13 44°; O2-C3-C5-C6 -172°; C3-C5-C6-O7 76°; C5-C6-O7-H18 -51°; hydrogen bond O7-H···O8 2.01 Å,0.094

**CO[C@@](O)(CCO)[S@@](C)=O**

conformer,shape,ΔE (eV)
1,C1-O2-C3-O4 -64°; O2-C3-O4-H14 163°; O2-C3-C5-C6 168°; C3-C5-C6-O7 42°; C5-C6-O7-H19 -89°; hydrogen bond O4-H···O7 1.88 Å; hydrogen bond O7-H···O10 1.83 Å,0.000
2,C1-O2-C3-O4 39°; O2-C3-O4-H14 -91°; O2-C3-C5-C6 -56°; C3-C5-C6-O7 77°; C5-C6-O7-H19 -53°; hydrogen bond O4-H···O10 1.95 Å; hydrogen bond O7-H···O2 2.05 Å,0.119
3,C1-O2-C3-O4 37°; O2-C3-O4-H14 -91°; O2-C3-C5-C6 -69°; C3-C5-C6-O7 -75°; C5-C6-O7-H19 52°; hydrogen bond O4-H···O10 1.91 Å; hydrogen bond O7-H···O4 2.07 Å,0.125
4,C1-O2-C3-O4 -52°; O2-C3-O4-H14 -146°; O2-C3-C5-C6 50°; C3-C5-C6-O7 -69°; C5-C6-O7-H19 62°; hydrogen bond O4-H···O10 1.91 Å; hydrogen bond O7-H···O2 2.15 Å,0.152
5,C1-O2-C3-O4 38°; O2-C3-O4-H14 -90°; O2-C3-C5-C6 -62°; C3-C5-C6-O7 -180°; C5-C6-O7-H19 72°; hydrogen bond O4-H···O10 1.94 Å,0.207

**CO[C@@](O)(CCO)c1ccc(C(F)(F)F)cc1**

conformer,shape,ΔE (eV)
1,C1-O2-C3-O4 55°; O2-C3-O4-H21 79°; O2-C3-C5-C6 -55°; C3-C5-C6-O7 -63°; C5-C6-O7-H26 168°; hydrogen bond O4-H···O7 1.87 Å,0.000
2,C1-O2-C3-O4 57°; O2-C3-O4-H21 69°; O2-C3-C5-C6 -55°; C3-C5-C6-O7 75°; C5-C6-O7-H26 -47°; hydrogen bond O7-H···O2 1.98 Å,0.093
3,C1-O2-C3-O4 55°; O2-C3-O4-H21 69°; O2-C3-C5-C6 60°; C3-C5-C6-O7 -67°; C5-C6-O7-H26 37°; hydrogen bond O7-H···O2 1.94 Å,0.097
4,C1-O2-C3-O4 -65°; O2-C3-O4-H21 -60°; O2-C3-C5-C6 179°; C3-C5-C6-O7 71°; C5-C6-O7-H26 -43°; hydrogen bond O7-H···O4 1.99 Å,0.148
5,C1-O2-C3-O4 54°; O2-C3-O4-H21 -80°; O2-C3-C5-C6 -58°; C3-C5-C6-O7 76°; C5-C6-O7-H26 -50°; hydrogen bond O7-H···O2 2.02 Å,0.163